**Geometry of COC/C(C)=C/C#N, C6H9NO, computed (gas phase, Å, at the energy minimum)**

17
COC/C(C)=C/C#N
O 0.407 1.548 -0.281
H -0.371 0.701 1.430
C 0.932 2.676 0.383
N -1.528 -2.717 -2.708
C -0.433 -1.963 0.726
C 0.288 0.454 0.585
H -0.420 0.226 -1.983
C -0.262 -0.744 -0.122
H 0.285 2.982 1.210
H -0.826 -2.798 0.153
C -1.096 -1.810 -2.129
C -0.567 -0.686 -1.425
H 0.989 3.481 -0.344
H -1.116 -1.757 1.552
H 1.932 2.471 0.775
H 1.266 0.194 1.015
H 0.521 -2.259 1.163

Rotational constants (GHz): 4.593, 1.009, 0.840